Tautomeric equilibria, calculated (isolated molecules, 298.15 K, ±2 kJ/mol):

| tautomer A | tautomer B | ΔH (A to B) (kJ/mol) | ΔG (A to B) (kJ/mol) |
| --- | --- | --- | --- |
| C=C(O)Oc1nc(C=O)cs1 | CC(=O)Oc1nc(C=O)cs1 | -93.0 | -96.7 |
| C#CC1=CC(C(=C)O)N=N1 | C#Cc1cc(C(C)=O)[nH]n1 | -181.2 | -182.6 |
| C#CC1=CC(=C(C)O)N=N1 | C#Cc1cc(C(C)=O)[nH]n1 | -92.7 | -94.6 |
| C#Cc1cc(C(=C)O)n[nH]1 | C#Cc1cc(C(C)=O)[nH]n1 | -44.0 | -47.1 |
| C#Cc1cc(C(=C)O)[nH]n1 | C#Cc1cc(C(C)=O)[nH]n1 | -53.4 | -55.6 |
| CC(C)C1CC(Br)CC=C1O | CC(C)C1CC(Br)CCC1=O | -40.5 | -39.2 |
| CC(C)C1=C(O)CCC(Br)C1 | CC(C)C1CC(Br)CCC1=O | -36.6 | -34.6 |
| C=C(O)c1c[nH]c(CN)n1 | CC(=O)c1c[nH]c(CN)n1 | -46.4 | -49.5 |
| C=C(O)c1cnc(CN)[nH]1 | CC(=O)c1c[nH]c(CN)n1 | -58.6 | -60.7 |
| CC(=O)C1C=NC(CN)=N1 | CC(=O)c1c[nH]c(CN)n1 | -89.8 | -88.6 |
| CC(O)=C1C=NC(CN)=N1 | CC(=O)c1c[nH]c(CN)n1 | -61.3 | -63.0 |
| OC(=CBr)Cc1ccccc1 | O=C(CBr)Cc1ccccc1 | -30.0 | -30.7 |
| OC(=Cc1ccccc1)CBr | O=C(CBr)Cc1ccccc1 | -26.0 | -27.6 |
| C=C(O)Oc1oc(Cl)cc1C(=O)O | CC(=O)Oc1oc(Cl)cc1C(=O)O | -97.3 | -101.6 |
| CC(=O)N=c1cc(C(N)=O)o[nH]1 | CC(=O)Nc1cc(C(N)=O)on1 | -70.5 | -71.2 |
| CC(=O)N=c1cc(C(=N)O)o[nH]1 | CC(=O)Nc1cc(C(N)=O)on1 | -119.3 | -121.8 |
| CC(O)=Nc1cc(C(N)=O)on1 | CC(=O)Nc1cc(C(N)=O)on1 | -25.9 | -30.1 |
| C=C(O)N=c1cc(C(=N)O)o[nH]1 | CC(=O)Nc1cc(C(N)=O)on1 | -216.9 | -223.0 |
| CN(C)COC(O)=NCC(C)(C)C | CN(C)COC(=O)NCC(C)(C)C | -82.4 | -82.6 |